Reaction energies, computed (gas phase, 298.15 K, ±0.03 eV)

reaction: type, reaction enthalpy (eV)
Clc1ccc(C2COO2)cc1 + Cl = c1ccc(C2COO2)cc1 + ClCl: reverse of the chlorination of the aromatic ring, 1.264
ClC1(c2ccccc2)COO1 + Cl = c1ccc(C2COO2)cc1 + ClCl: reverse of the chlorination of a saturated carbon, 1.352
O=[N+]([O-])c1ccccc1C1COO1 + O = c1ccc(C2COO2)cc1 + O[N+](=O)[O-]: reverse of the nitration of the aromatic ring with nitric acid, 1.275
O=[N+]([O-])c1cccc(C2COO2)c1 + O = c1ccc(C2COO2)cc1 + O[N+](=O)[O-]: reverse of the nitration of the aromatic ring with nitric acid, 1.289
ClC1OOC1c1ccccc1 + Cl = c1ccc(C2COO2)cc1 + ClCl: reverse of the chlorination of a saturated carbon, 1.387
Clc1ccccc1C1COO1 + Cl = c1ccc(C2COO2)cc1 + ClCl: reverse of the chlorination of the aromatic ring, 1.269
C#N + CCOCC1CO1 = N#CCOCC1CO1 + C: reverse of the exchange of groups with methane, -0.226
CC#N + COCC1CO1 = N#CCOCC1CO1 + C: reverse of the exchange of groups with methane, -0.015
NC(=O)COCC1CO1 = N#CCOCC1CO1 + O: reverse of the addition of water to the C≡N bond, 0.945
N#CC(Cl)OCC1CO1 + Cl = N#CCOCC1CO1 + ClCl: reverse of the chlorination of a saturated carbon, 1.157
N#CCOCC(O)CO = N#CCOCC1CO1 + O: reverse of the opening of the epoxide with water, 1.011
N#CCOCC1OC1Cl + Cl = N#CCOCC1CO1 + ClCl: reverse of the chlorination of a saturated carbon, 1.285
CC(C)c1ccc(C(Cl)c2ccccc2)o1 + Cl = CC(C)c1ccc(Cc2ccccc2)o1 + ClCl: reverse of the chlorination of a saturated carbon, 1.198
CC(C)c1ccc(Cc2cccc([N+](=O)[O-])c2)o1 + O = CC(C)c1ccc(Cc2ccccc2)o1 + O[N+](=O)[O-]: reverse of the nitration of the aromatic ring with nitric acid, 1.315
CC(C)c1ccc(Cc2ccc(Cl)cc2)o1 + Cl = CC(C)c1ccc(Cc2ccccc2)o1 + ClCl: reverse of the chlorination of the aromatic ring, 1.276
CC(CCl)c1ccc(Cc2ccccc2)o1 + Cl = CC(C)c1ccc(Cc2ccccc2)o1 + ClCl: reverse of the chlorination of a saturated carbon, 1.246
CC + CCc1ccc(Cc2ccccc2)o1 = CC(C)c1ccc(Cc2ccccc2)o1 + C: reverse of the exchange of groups with methane, -0.187
CC(C)c1cc(Cl)c(Cc2ccccc2)o1 + Cl = CC(C)c1ccc(Cc2ccccc2)o1 + ClCl: reverse of the chlorination of the aromatic ring, 1.182
CC(C)c1cc([N+](=O)[O-])c(Cc2ccccc2)o1 + O = CC(C)c1ccc(Cc2ccccc2)o1 + O[N+](=O)[O-]: reverse of the nitration of the aromatic ring with nitric acid, 1.274
CC(C)C + CC1CCN1 = CC(C)(C)C1CCN1 + C: reverse of the exchange of groups with methane, -0.233
CC(C)(C)C1CC(Cl)N1 + Cl = CC(C)(C)C1CCN1 + ClCl: reverse of the chlorination of a saturated carbon, 1.533
CC(C)(C)C1NCC1Cl + Cl = CC(C)(C)C1CCN1 + ClCl: reverse of the chlorination of a saturated carbon, 1.353
C1CCCCSCCC1 = C1CCC2CCC2SC1 + [H][H]: reverse of the opening of the four-membered ring with hydrogen, 1.062
O=S1CCCCC2CCC21 + O = C1CCC2CCC2SC1 + OO: reverse of the oxidation of the sulfur atom with hydrogen peroxide, 2.251
CCC1CCCCSC1 = C1CCC2CCC2SC1 + [H][H]: reverse of the opening of the four-membered ring with hydrogen, 1.337
ClC12CCCCSC1CC2 + Cl = C1CCC2CCC2SC1 + ClCl: reverse of the chlorination of a saturated carbon, 1.474
ClC1CCC2CCC2SC1 + Cl = C1CCC2CCC2SC1 + ClCl: reverse of the chlorination of a saturated carbon, 1.397
CO + COP(=O)(O)C[SiH3] = COP(=O)(C[SiH3])OC + O: reverse of the hydrolysis of the phosphate, -0.100
COP(=O)(C[SiH3])OCCl + Cl = COP(=O)(C[SiH3])OC + ClCl: reverse of the chlorination of a saturated carbon, 1.326
COP(=O)(OC)C([SiH3])Cl + Cl = COP(=O)(C[SiH3])OC + ClCl: reverse of the chlorination of a saturated carbon, 0.970
CCc1ccnc([N+](=O)[O-])c1Br + O = CCc1ccncc1Br + O[N+](=O)[O-]: reverse of the nitration of the aromatic ring with nitric acid, 1.035
CCc1ccnc(Cl)c1Br + Cl = CCc1ccncc1Br + ClCl: reverse of the chlorination of the aromatic ring, 1.239
CC(Cl)c1ccncc1Br + Cl = CCc1ccncc1Br + ClCl: reverse of the chlorination of a saturated carbon, 1.237
CCc1cc([N+](=O)[O-])ncc1Br + O = CCc1ccncc1Br + O[N+](=O)[O-]: reverse of the nitration of the aromatic ring with nitric acid, 1.221
ClCCc1ccncc1Br + Cl = CCc1ccncc1Br + ClCl: reverse of the chlorination of a saturated carbon, 1.223
CCc1cc(Cl)ncc1Br + Cl = CCc1ccncc1Br + ClCl: reverse of the chlorination of the aromatic ring, 1.315
CCc1ccncc1Cl + Br = CCc1ccncc1Br + Cl: reverse of the exchange of bromine for chlorine, -0.051
CC + Cc1ccncc1Br = CCc1ccncc1Br + C: reverse of the exchange of groups with methane, -0.102
COC(=O)NC(=S)NS(C)(=O)=O + O = CS(=O)(=O)NC(=S)NC(=O)O + CO: reverse of the esterification with methanol, 0.235
CNC(=O)NC(=S)NS(C)(=O)=O + O = CS(=O)(=O)NC(=S)NC(=O)O + CN: reverse of the condensation of the acid with methylamine, 0.366
CS(=O)(=O)NC(N)=S + O=C(O)O = CS(=O)(=O)NC(=S)NC(=O)O + O: reverse of the hydrolysis of the C(=O)-N bond, 0.069
O=C(O)NC(=S)NS(=O)(=O)CCl + Cl = CS(=O)(=O)NC(=S)NC(=O)O + ClCl: reverse of the chlorination of a saturated carbon, 0.977
CCCNS(=O)(=O)c1cccc(C(O)Cl)c1 + Cl = CCCNS(=O)(=O)c1cccc(CO)c1 + ClCl: reverse of the chlorination of a saturated carbon, 1.418
CC + CCNS(=O)(=O)c1cccc(CO)c1 = CCCNS(=O)(=O)c1cccc(CO)c1 + C: reverse of the exchange of groups with methane, -0.112
CCCNS(=O)(=O)c1cccc(C=O)c1 + [H][H] = CCCNS(=O)(=O)c1cccc(CO)c1: reverse of the loss of hydrogen from the alcohol, -0.635
CCCNS(=O)(=O)c1cc(CO)ccc1[N+](=O)[O-] + O = CCCNS(=O)(=O)c1cccc(CO)c1 + O[N+](=O)[O-]: reverse of the nitration of the aromatic ring with nitric acid, 1.092
CCCNS(=O)(=O)c1ccc(Cl)c(CO)c1 + Cl = CCCNS(=O)(=O)c1cccc(CO)c1 + ClCl: reverse of the chlorination of the aromatic ring, 1.273
CCCNS(=O)(=O)c1cccc(CO)c1Cl + Cl = CCCNS(=O)(=O)c1cccc(CO)c1 + ClCl: reverse of the chlorination of the aromatic ring, 1.173
CC(Cl)CNS(=O)(=O)c1cccc(CO)c1 + Cl = CCCNS(=O)(=O)c1cccc(CO)c1 + ClCl: reverse of the chlorination of a saturated carbon, 1.391
CCCNS(=O)(=O)c1cc(CO)cc([N+](=O)[O-])c1 + O = CCCNS(=O)(=O)c1cccc(CO)c1 + O[N+](=O)[O-]: reverse of the nitration of the aromatic ring with nitric acid, 1.238
CC(=O)NCOC(=O)CC=O + [H][H] = CC(=O)NCOC(=O)CCO: reverse of the loss of hydrogen from the alcohol, -0.930
CC(=O)NCOC(=O)CC(O)Cl + Cl = CC(=O)NCOC(=O)CCO + ClCl: reverse of the chlorination of a saturated carbon, 1.472
CC(=O)O + NCOC(=O)CCO = CC(=O)NCOC(=O)CCO + O: reverse of the hydrolysis of the C(=O)-N bond, -0.171
C=CC(=O)OCNC(C)=O + O = CC(=O)NCOC(=O)CCO: reverse of the loss of water, -0.448
CC(=O)NCOC=O + CCCO = CC(=O)NCOC(=O)CCO + C: reverse of the exchange of groups with methane, -0.526
CC(=O)NCOC(=O)C(Cl)CO + Cl = CC(=O)NCOC(=O)CCO + ClCl: reverse of the chlorination of a saturated carbon, 1.136
CC(=O)NCO + O=C(O)CCO = CC(=O)NCOC(=O)CCO + O: reverse of the hydrolysis of the C(=O)-O bond, -0.108
CC(=O)CC(=O)O + CC(=O)Nc1cccc(N)c1 = CC(=O)CC(=O)Nc1cccc(NC(C)=O)c1 + O: reverse of the hydrolysis of the C(=O)-N bond, -0.226
CC(=O)CC(=O)Nc1cccc(NC(C)=O)c1Cl + Cl = CC(=O)CC(=O)Nc1cccc(NC(C)=O)c1 + ClCl: reverse of the chlorination of the aromatic ring, 1.237
CC(=O)Nc1cccc(NC=O)c1 + CCC(C)=O = CC(=O)CC(=O)Nc1cccc(NC(C)=O)c1 + C: reverse of the exchange of groups with methane, -0.400
CC(=O)Nc1cccc(NC(=O)CC(C)(O)C#N)c1 = CC(=O)CC(=O)Nc1cccc(NC(C)=O)c1 + C#N: reverse of the addition of hydrogen cyanide to the carbonyl group, 0.430
CC(=O)Nc1cccc(NC(=O)CC(C)=NO)c1 + O = CC(=O)CC(=O)Nc1cccc(NC(C)=O)c1 + NO: reverse of the oxime formation, 0.507
CC(=O)CC(=O)Nc1cccc(N)c1 + CC(=O)O = CC(=O)CC(=O)Nc1cccc(NC(C)=O)c1 + O: reverse of the hydrolysis of the C(=O)-N bond, -0.073
CC(=O)Nc1cccc(NC(=O)CC(C)(O)O)c1 = CC(=O)CC(=O)Nc1cccc(NC(C)=O)c1 + O: reverse of the hydration of the carbonyl group, 0.316
CC(=O)Nc1cccc(NC(=O)CC(=O)CCl)c1 + Cl = CC(=O)CC(=O)Nc1cccc(NC(C)=O)c1 + ClCl: reverse of the chlorination of a saturated carbon, 1.008
CC(C)C(N)C(=O)NCC(=O)O + N = CC(C)C(N)C(=O)NCC(N)=O + O: reverse of the hydrolysis of the C(=O)-N bond, -0.123
CCNC(=O)C(N)C(C)C + NC=O = CC(C)C(N)C(=O)NCC(N)=O + C: reverse of the exchange of groups with methane, -0.436
CC(C)C(N)(Cl)C(=O)NCC(N)=O + Cl = CC(C)C(N)C(=O)NCC(N)=O + ClCl: reverse of the chlorination of a saturated carbon, 1.358
CC(N)C(=O)NCC(N)=O + CCC = CC(C)C(N)C(=O)NCC(N)=O + C: reverse of the exchange of groups with methane, -0.173
CC(C)C(N)C(=O)O + NCC(N)=O = CC(C)C(N)C(=O)NCC(N)=O + O: reverse of the hydrolysis of the C(=O)-N bond, -0.371
CC(C)(Cl)C(N)C(=O)NCC(N)=O + Cl = CC(C)C(N)C(=O)NCC(N)=O + ClCl: reverse of the chlorination of a saturated carbon, 1.356